# Calculated enthalpies of isomers (gas phase, 298.15 K, from a machine-learned potential, ±0.9 kJ/mol)

## C9H16O

| isomer | relative enthalpy (kJ/mol) |
| --- | --- |
| CC[C@@H]1[C@@H]2CC[C@@H]2[C@H]1OC | 0.0 |
| CC[C@@H]1[C@@H]2CC[C@@H]2[C@@H]1OC | 2.2 |

## C7H12N2Si

| isomer | relative enthalpy (kJ/mol) |
| --- | --- |
| C=C[C@@H](CC#N)N/C=C/[SiH3] | 0.0 |
| C=C[C@@H](CC#N)N/C=C\[SiH3] | 7.2 |

## C15H20FN7

| isomer | relative enthalpy (kJ/mol) |
| --- | --- |
| Fc1ccn(/C=N/c2nc(/C=C/N3CCCCCCC3)n[nH]2)n1 | 0.0 |
| Fc1ccn(/C=N\c2nc(/C=C/N3CCCCCCC3)n[nH]2)n1 | 21.6 |
| Fc1ccn(/C=N/c2nc(/C=C\N3CCCCCCC3)n[nH]2)n1 | 25.9 |
| Fc1ccn(/C=N\c2nc(/C=C\N3CCCCCCC3)n[nH]2)n1 | 46.5 |

## C6H11ClO2

| isomer | relative enthalpy (kJ/mol) |
| --- | --- |
| O[C@@H](Cl)[C@@H](O)CC1CC1 | 0.0 |
| O[C@H](CC1CC1)[C@@H](O)Cl | 0.4 |

## C12H14

| isomer | relative enthalpy (kJ/mol) |
| --- | --- |
| C/C=C/C=C/Cc1ccccc1 | 0.0 |
| C/C=C\C=C\Cc1ccccc1 | 4.1 |
| C/C=C/C=C\Cc1ccccc1 | 5.0 |
| C/C=C\C=C/Cc1ccccc1 | 10.6 |

## C15H20F2N2O4S

| isomer | relative enthalpy (kJ/mol) |
| --- | --- |
| CS[C@@H]1O[C@@H](F)[C@H]2CCCC[C@@H]2[C@@]1(C#N)N(C(C)=O)C(=O)OCF | 0.0 |
| CS[C@@H]1O[C@H](F)[C@@H]2CCCC[C@@H]2[C@]1(C#N)N(C(C)=O)C(=O)OCF | 27.7 |
| CS[C@@H]1O[C@@H](F)[C@H]2CCCC[C@H]2[C@]1(C#N)N(C(C)=O)C(=O)OCF | 31.6 |
| CS[C@@H]1O[C@H](F)[C@@H]2CCCC[C@@H]2[C@@]1(C#N)N(C(C)=O)C(=O)OCF | 38.0 |

## C11H15N5O3S

| isomer | relative enthalpy (kJ/mol) |
| --- | --- |
| O=C(OCNC(=O)[C@@]12CCC[C@@H]1SCN2)n1ccnn1 | 0.0 |
| O=C(OCNC(=O)[C@@]12CCC[C@H]1SCN2)n1ccnn1 | 50.0 |

## C7H15NO

| isomer | relative enthalpy (kJ/mol) |
| --- | --- |
| N[C@@H]1CCCC[C@H]1CO | 0.0 |
| N[C@@H]1CCCC[C@@H]1CO | 9.2 |